## Computed conformers (isolated molecules, atoms numbered as in the SMILES, hydrogens last, ±0.004 eV)

### C#CCCSSCCOC

{"conformer": "1", "shape": "C2-C3-C4-S5 179°; C3-C4-S5-S6 -63°; C4-S5-S6-C7 -91°; S5-S6-C7-C8 57°; S6-C7-C8-O9 57°", "relative_energy_ev": 0.000}
{"conformer": "2", "shape": "C2-C3-C4-S5 180°; C3-C4-S5-S6 -65°; C4-S5-S6-C7 -95°; S5-S6-C7-C8 68°; S6-C7-C8-O9 176°", "relative_energy_ev": 0.027}
{"conformer": "3", "shape": "C2-C3-C4-S5 61°; C3-C4-S5-S6 59°; C4-S5-S6-C7 -96°; S5-S6-C7-C8 -71°; S6-C7-C8-O9 -179°", "relative_energy_ev": 0.034}
{"conformer": "4", "shape": "C2-C3-C4-S5 -70°; C3-C4-S5-S6 164°; C4-S5-S6-C7 -94°; S5-S6-C7-C8 52°; S6-C7-C8-O9 61°", "relative_energy_ev": 0.053}
{"conformer": "5", "shape": "C2-C3-C4-S5 180°; C3-C4-S5-S6 -67°; C4-S5-S6-C7 -86°; S5-S6-C7-C8 -73°; S6-C7-C8-O9 179°", "relative_energy_ev": 0.058}

### C#CCCSSCN(C)C

{"conformer": "1", "shape": "C2-C3-C4-S5 66°; C3-C4-S5-S6 65°; C4-S5-S6-C7 89°; S5-S6-C7-N8 93°; S6-C7-N8-C9 -63°", "relative_energy_ev": 0.000}
{"conformer": "2", "shape": "C2-C3-C4-S5 61°; C3-C4-S5-S6 72°; C4-S5-S6-C7 -93°; S5-S6-C7-N8 91°; S6-C7-N8-C9 72°", "relative_energy_ev": 0.020}
{"conformer": "3", "shape": "C2-C3-C4-S5 65°; C3-C4-S5-S6 65°; C4-S5-S6-C7 84°; S5-S6-C7-N8 -71°; S6-C7-N8-C9 167°", "relative_energy_ev": 0.025}
{"conformer": "4", "shape": "C2-C3-C4-S5 179°; C3-C4-S5-S6 176°; C4-S5-S6-C7 91°; S5-S6-C7-N8 93°; S6-C7-N8-C9 -63°", "relative_energy_ev": 0.027}
{"conformer": "5", "shape": "C2-C3-C4-S5 -180°; C3-C4-S5-S6 67°; C4-S5-S6-C7 86°; S5-S6-C7-N8 -177°; S6-C7-N8-C9 65°", "relative_energy_ev": 0.033}

### C#CCCSSCOC(F)(F)F

{"conformer": "1", "shape": "C2-C3-C4-S5 180°; C3-C4-S5-S6 68°; C4-S5-S6-C7 87°; S5-S6-C7-O8 -74°; S6-C7-O8-C9 179°", "relative_energy_ev": 0.000}
{"conformer": "2", "shape": "C2-C3-C4-S5 -59°; C3-C4-S5-S6 -67°; C4-S5-S6-C7 99°; S5-S6-C7-O8 -86°; S6-C7-O8-C9 178°", "relative_energy_ev": 0.006}
{"conformer": "3", "shape": "C2-C3-C4-S5 64°; C3-C4-S5-S6 65°; C4-S5-S6-C7 85°; S5-S6-C7-O8 -74°; S6-C7-O8-C9 -93°", "relative_energy_ev": 0.011}
{"conformer": "4", "shape": "C2-C3-C4-S5 -64°; C3-C4-S5-S6 -66°; C4-S5-S6-C7 -86°; S5-S6-C7-O8 75°; S6-C7-O8-C9 -179°", "relative_energy_ev": 0.013}
{"conformer": "5", "shape": "C2-C3-C4-S5 176°; C3-C4-S5-S6 74°; C4-S5-S6-C7 -101°; S5-S6-C7-O8 82°; S6-C7-O8-C9 -163°", "relative_energy_ev": 0.024}